Isomers of C6H11NO3, computed (gas phase, 298.15 K, ±0.2 kcal/mol)

isomer            enthalpy above the lowest of these (kcal/mol)
COC/C=N\COC(C)=O  3.6
COC/C=N/COC(C)=O  0.0